Conformers, calculated (isolated molecules, atoms numbered as in the SMILES, hydrogens last, machine-learned potential, ±0.4 kJ/mol)

**NC(=O)CC#CCBr**

conformer,shape,ΔE (kJ/mol)
1,H9-N1-C2-O3 0°; N1-C2-C4-C5 1°,0.0
2,H9-N1-C2-O3 -6°; N1-C2-C4-C5 -171°,16.9

**NC(=O)CC#CCCl**

conformer,shape,ΔE (kJ/mol)
1,H9-N1-C2-O3 -1°; N1-C2-C4-C5 -3°,0.0
2,H9-N1-C2-O3 0°; N1-C2-C4-C5 3°,0.2
3,H9-N1-C2-O3 -179°; N1-C2-C4-C5 -3°,4.6

**NC(=O)CC#CC[N+](=O)[O-]**

conformer,shape,ΔE (kJ/mol)
1,H11-N1-C2-O3 179°; N1-C2-C4-C5 1°; C6-C7-N8-O9 -178°; hydrogen bond N1-H···O10 2.27 Å,0.0
2,H11-N1-C2-O3 180°; N1-C2-C4-C5 -2°; C6-C7-N8-O9 84°,14.1

**NCC#CCC(N)=O**

conformer,shape,ΔE (kJ/mol)
1,H9-N1-C2-C3 59°; C4-C5-C6-N7 0°; C5-C6-N7-H15 2°,0.0
2,H9-N1-C2-C3 59°; C4-C5-C6-N7 -1°; C5-C6-N7-H15 1°,0.1
3,H9-N1-C2-C3 59°; C4-C5-C6-N7 0°; C5-C6-N7-H15 -179°,0.2
4,H9-N1-C2-C3 -65°; C4-C5-C6-N7 0°; C5-C6-N7-H15 -2°,1.5

**NCC#CCC1CC1**

conformer,shape,ΔE (kJ/mol)
1,H9-N1-C2-C3 58°; C4-C5-C6-C7 36°,0.0
2,H9-N1-C2-C3 57°; C4-C5-C6-C7 36°,0.1
3,H9-N1-C2-C3 59°; C4-C5-C6-C7 -83°,1.4
4,H9-N1-C2-C3 59°; C4-C5-C6-C7 155°,1.6
5,H9-N1-C2-C3 58°; C4-C5-C6-C7 -84°,1.7

**NCC#CCCO**

conformer,shape,ΔE (kJ/mol)
1,H8-N1-C2-C3 -57°; C4-C5-C6-O7 60°; C5-C6-O7-H16 -55°,0.0
2,H8-N1-C2-C3 60°; C4-C5-C6-O7 -59°; C5-C6-O7-H16 58°,3.6
3,H8-N1-C2-C3 -58°; C4-C5-C6-O7 180°; C5-C6-O7-H16 180°,5.1
4,H8-N1-C2-C3 57°; C4-C5-C6-O7 -178°; C5-C6-O7-H16 -69°,5.6